Bond strengths, computed (gas phase, 298.15 K, some bonds left out, ±0.5 kcal/mol)

COC(=O)C1C=C1C(N)=O:

bond	radicals formed	bond dissociation enthalpy (kcal/mol)
C-O	methoxy radical (C[O]) + NC(=O)C1=CC1[C]=O	101.4
C-C	CO[C]=O + NC(=O)C1=C[CH]1	96.4
C-C	COC(=O)C1[C]=C1 + N[C]=O	99.2
C-N	COC(=O)C1C=C1[C]=O + amino radical ([NH2])	101.1
C-H	[CH2]OC(=O)C1C=C1C(N)=O + hydrogen atom ([H])	99.6
C-H	COC(=O)[C]1C=C1C(N)=O + hydrogen atom ([H])	96.8
C-H	COC(=O)C1[C]=C1C(N)=O + hydrogen atom ([H])	111.2
N-H	COC(=O)C1C=C1C([NH])=O + hydrogen atom ([H])	114.2

COC(=O)C1C=C1CC(C)=O:

bond	radicals formed	bond dissociation enthalpy (kcal/mol)
C-O	methyl radical ([CH3]) + CC(=O)CC1=CC1C([O])=O	87.4
C-O	methoxy radical (C[O]) + CC(=O)CC1=CC1[C]=O	100.7
C-C	CO[C]=O + CC(=O)CC1=C[CH]1	96.6
C-C	COC(=O)C1[C]=C1 + [CH2]C(C)=O	97.6
C-C	[CH2]C1=CC1C(=O)OC + acetyl radical (C[C]=O)	69.3
C-C	COC(=O)C1C=C1C[C]=O + methyl radical ([CH3])	85.4
C-H	[CH2]OC(=O)C1C=C1CC(C)=O + hydrogen atom ([H])	99.3
C-H	COC(=O)[C]1C=C1CC(C)=O + hydrogen atom ([H])	97.0
C-H	COC(=O)C1[C]=C1CC(C)=O + hydrogen atom ([H])	109.3
C-H	COC(=O)C1C=C1[CH]C(C)=O + hydrogen atom ([H])	83.0
C-H	[CH2]C(=O)CC1=CC1C(=O)OC + hydrogen atom ([H])	96.6

COC(=O)C1C=C1c1ccc(C(F)(F)F)cc1:

bond	radicals formed	bond dissociation enthalpy (kcal/mol)
C-O	methyl radical ([CH3]) + [O]C(=O)C1C=C1c1ccc(C(F)(F)F)cc1	87.2
C-O	methoxy radical (C[O]) + O=[C]C1C=C1c1ccc(C(F)(F)F)cc1	100.1
C-C	CO[C]=O + FC(F)(F)c1ccc(C2=C[CH]2)cc1	95.0
C-C	COC(=O)C1[C]=C1 + FC(F)(F)c1cc[c]cc1	119.9
C-C	COC(=O)C1C=C1c1cc[c]cc1 + F[C](F)F	110.2
C-F	COC(=O)C1C=C1c1ccc([C](F)F)cc1 + fluorine atom ([F])	117.0
C-H	[CH2]OC(=O)C1C=C1c1ccc(C(F)(F)F)cc1 + hydrogen atom ([H])	99.2
C-H	COC(=O)[C]1C=C1c1ccc(C(F)(F)F)cc1 + hydrogen atom ([H])	96.0
C-H	COC(=O)C1[C]=C1c1ccc(C(F)(F)F)cc1 + hydrogen atom ([H])	111.4
C-H	COC(=O)C1C=C1c1[c]cc(C(F)(F)F)cc1 + hydrogen atom ([H])	114.3
C-H	COC(=O)C1C=C1c1c[c]c(C(F)(F)F)cc1 + hydrogen atom ([H])	114.2